Calculated conformers of O=S(=O)(Nc1nc[nH]n1)c1ccccc1 (gas phase, atoms numbered as in the SMILES, hydrogens last, ±0.1 kcal/mol)

conformer	shape	relative energy (kcal/mol)
1	O1-S2-N4-C5 -56°; S2-N4-C5-N6 -165°; O1-S2-C10-C11 21°	0.00
2	O1-S2-N4-C5 175°; S2-N4-C5-N6 -169°; O1-S2-C10-C11 -23°	0.02
3	O1-S2-N4-C5 26°; S2-N4-C5-N6 42°; O1-S2-C10-C11 -24°	0.18
4	O1-S2-N4-C5 -171°; S2-N4-C5-N6 -18°; O1-S2-C10-C11 -156°	0.52